Proton affinities (computed, isolated molecules, 298.15 K, machine-learned potential, ±0.02 eV):

N#Cc1ccc(C2NC(=O)C2CO)cc1:

ion formed,atom,proton affinity (eV)
N#Cc1ccc(C2NC(=[OH+])C2CO)cc1,O,8.974
[NH+]#Cc1ccc(C2NC(=O)C2CO)cc1,N,8.459

NC(=O)C1C(=O)NC1Cl:

ion formed,atom,proton affinity (eV)
NC(=[OH+])C1C(=O)NC1Cl,O,8.868
NC(=O)C1C(=[OH+])NC1Cl,O,8.655

NC(=O)C1CC(=O)N1:

ion formed,atom,proton affinity (eV)
NC(=[OH+])C1CC(=O)N1,O,8.878
NC(=O)C1CC(=[OH+])N1,O,8.839

NC(=O)C1NC(=O)C1C(N)=O:

ion formed,atom,proton affinity (eV)
NC(=O)C1NC(=O)C1C(N)=[OH+],O,9.321
NC(=O)C1C(=O)NC1C(N)=[OH+],O,9.199
NC(=O)C1NC(=[OH+])C1C(N)=O,O,8.806

NC1CNC1=O:

ion formed,atom,proton affinity (eV)
[NH3+]C1CNC1=O,N,9.045
NC1CNC1=[OH+],O,9.007

NC1NC(=O)C1OC(F)(F)F:

ion formed,atom,proton affinity (eV)
[NH3+]C1NC(=O)C1OC(F)(F)F,N,8.842
NC1NC(=[OH+])C1OC(F)(F)F,O,8.692

NCC1NC(=O)C1S:

ion formed,atom,proton affinity (eV)
[NH3+]CC1NC(=O)C1S,N,9.502
NCC1NC(=[OH+])C1S,O,9.094

Nc1ccc(C2C(=O)NC2OC(F)(F)F)cc1:

ion formed,atom,proton affinity (eV)
[NH3+]c1ccc(C2C(=O)NC2OC(F)(F)F)cc1,N,9.013
Nc1ccc(C2C(=[OH+])NC2OC(F)(F)F)cc1,O,8.860